**Reaction energies, computed (gas phase, 298.15 K, machine-learned potential, ±0.6 kcal/mol)**

| reaction | type | heat of reaction (kcal/mol) | ΔG (kcal/mol) |
| --- | --- | --- | --- |
| COC(=S)CC1CC1 + hydrogen, [H][H] ⇌ CCCCC(=S)OC | opening of the three-membered ring with hydrogen | -36.2 | -28.7 |
| COC(=S)CC1CC1 + methane, C ⇌ ethylcyclopropane, CCC1CC1 + COC=S | exchange of groups with methane | 8.7 | 6.7 |
| COC(=S)CC1CC1 + chlorine, ClCl ⇌ COC(=S)C(Cl)C1CC1 + hydrogen chloride, Cl | chlorination of a saturated carbon | -28.0 | -27.4 |
| COC(=S)CC1CC1 + chlorine, ClCl ⇌ COC(=S)CC1(Cl)CC1 + hydrogen chloride, Cl | chlorination of a saturated carbon | -29.0 | -28.0 |
| COC(=S)CC1CO1 + chlorine, ClCl ⇌ COC(=S)CC1(Cl)CO1 + hydrogen chloride, Cl | chlorination of a saturated carbon | -31.2 | -30.2 |
| COC(=S)CC1CO1 + water, O ⇌ COC(=S)CC(O)CO | opening of the epoxide with water | -25.5 | -14.1 |
| COC(=S)CC1CO1 + methane, C ⇌ methyloxirane, CC1CO1 + COC(C)=S | exchange of groups with methane | 1.2 | -1.0 |
| COC(=S)CC1CO1 + methane, C ⇌ ethyloxirane, CCC1CO1 + COC=S | exchange of groups with methane | 7.4 | 5.5 |
| COC(=S)CCC(=O)O + chlorine, ClCl ⇌ O=C(O)CCC(=S)OCCl + hydrogen chloride, Cl | chlorination of a saturated carbon | -26.9 | -25.9 |
| COC(=S)CCC(=O)O + methane, C ⇌ acetic acid, CC(=O)O + CCC(=S)OC | exchange of groups with methane | 2.0 | -0.6 |
| COC(=S)CCC(=O)O ⇌ CCC(=S)OC + carbon dioxide, O=C=O | loss of carbon dioxide | -7.1 | -17.6 |
| COC(=S)CCC(=O)O + methylamine, CN ⇌ CNC(=O)CCC(=S)OC + water, O | condensation of the acid with methylamine | -8.5 | -7.1 |
| COC(=S)CCC(C)=O + chlorine, ClCl ⇌ COC(=S)C(Cl)CC(C)=O + hydrogen chloride, Cl | chlorination of a saturated carbon | -26.6 | -26.0 |
| COC(=S)CCC(C)=O + methane, C ⇌ CCCC(C)=O + COC=S | exchange of groups with methane | 10.3 | 7.7 |
| COC(=S)CCC(C)=O + hydroxylamine, NO ⇌ COC(=S)CCC(C)=NO + water, O | oxime formation | -8.9 | -7.5 |
| COC(=S)CCC(C)=O + methanol, CO ⇌ COC(=S)CCC(C)(O)OC | addition of methanol to the carbonyl group | -6.1 | 7.1 |
| COC(=S)CCO ⇌ COC(=S)CC=O + hydrogen, [H][H] | loss of hydrogen from the alcohol | 20.8 | 11.3 |
| COC(=S)CCO + chlorine, ClCl ⇌ COC(=S)CC(O)Cl + hydrogen chloride, Cl | chlorination of a saturated carbon | -31.5 | -30.8 |
| COC(=S)CCO + methane, C ⇌ 1-propanol, CCCO + COC=S | exchange of groups with methane | 10.8 | 8.2 |
| COC(=S)CCO + methane, C ⇌ ethanol, CCO + COC(C)=S | exchange of groups with methane | 4.4 | 1.5 |
| COC(=S)CF + methane, C ⇌ CCF + COC=S | exchange of groups with methane | 3.2 | 1.6 |
| COC(=S)CF + methane, C ⇌ fluoromethane, CF + COC(C)=S | exchange of groups with methane | 0.8 | -0.5 |
| COC(=S)CF + chlorine, ClCl ⇌ FCC(=S)OCCl + hydrogen chloride, Cl | chlorination of a saturated carbon | -26.8 | -26.2 |
| COC(=S)CF + chlorine, ClCl ⇌ COC(=S)C(F)Cl + hydrogen chloride, Cl | chlorination of a saturated carbon | -28.2 | -27.4 |
| COC(=S)CN(C)C + methane, C ⇌ CCN(C)C + COC=S | exchange of groups with methane | 6.8 | 4.5 |
| COC(=S)CN(C)C + chlorine, ClCl ⇌ COC(=S)CN(C)CCl + hydrogen chloride, Cl | chlorination of a saturated carbon | -33.7 | -33.6 |
| COC(=S)CN(C)C + methane, C ⇌ trimethylamine, CN(C)C + COC(C)=S | exchange of groups with methane | 1.4 | -0.5 |
| COC(=S)CN(C)C + chlorine, ClCl ⇌ CN(C)CC(=S)OCCl + hydrogen chloride, Cl | chlorination of a saturated carbon | -27.7 | -27.1 |
| COC(=S)CNC(C)=O + chlorine, ClCl ⇌ CC(=O)NCC(=S)OCCl + hydrogen chloride, Cl | chlorination of a saturated carbon | -26.8 | -26.2 |
| COC(=S)CNC(C)=O + methane, C ⇌ ethane, CC + COC(=S)CNC=O | exchange of groups with methane | 9.0 | 8.7 |
| COC(=S)CNC(C)=O + chlorine, ClCl ⇌ COC(=S)CNC(=O)CCl + hydrogen chloride, Cl | chlorination of a saturated carbon | -26.5 | -25.4 |
| COC(=S)CNC(C)=O + water, O ⇌ acetic acid, CC(=O)O + COC(=S)CN | hydrolysis of the C(=O)-N bond | 6.7 | 5.4 |